Conformers (computed, isolated molecules, atoms numbered as in the SMILES, hydrogens last, machine-learned potential, ±0.4 kJ/mol):

O=C(O)[C@H]1CC[C@@H]([SiH3])CC1

| conformer | shape | relative energy (kJ/mol) |
| --- | --- | --- |
| 1 | O1-C2-O3-H11 0°; O1-C2-C4-C5 6°; C2 on C4 axial; Si8 on C7 equatorial | 0.0 |
| 2 | O1-C2-O3-H11 -1°; O1-C2-C4-C5 -27° | 21.4 |
| 3 | O1-C2-O3-H11 -1°; O1-C2-C4-C5 -13° | 21.4 |
| 4 | O1-C2-O3-H11 1°; O1-C2-C4-C5 -93° | 22.6 |
| 5 | O1-C2-O3-H11 0°; O1-C2-C4-C5 106° | 24.6 |

N#C[C@@H]1CCN(CO)C1

| conformer | shape | relative energy (kJ/mol) |
| --- | --- | --- |
| 1 | C5-N6-C7-O8 -59°; N6-C7-O8-H17 -81° | 0.0 |
| 2 | C5-N6-C7-O8 172°; N6-C7-O8-H17 -57° | 0.2 |
| 3 | C5-N6-C7-O8 69°; N6-C7-O8-H17 56° | 0.2 |
| 4 | C5-N6-C7-O8 -174°; N6-C7-O8-H17 55° | 1.7 |
| 5 | C5-N6-C7-O8 63°; N6-C7-O8-H17 -81° | 1.8 |

NCc1cc(C=O)cc(-c2ccccc2)c1

| conformer | shape | relative energy (kJ/mol) |
| --- | --- | --- |
| 1 | H17-N1-C2-C3 176°; N1-C2-C3-C4 132°; C4-C5-C6-O7 1°; C8-C9-C10-C11 37° | 0.0 |
| 2 | H17-N1-C2-C3 66°; N1-C2-C3-C4 46°; C4-C5-C6-O7 -180°; C8-C9-C10-C11 -36° | 0.7 |
| 3 | H17-N1-C2-C3 -67°; N1-C2-C3-C4 -44°; C4-C5-C6-O7 -180°; C8-C9-C10-C11 143° | 0.8 |
| 4 | H17-N1-C2-C3 58°; N1-C2-C3-C4 87°; C4-C5-C6-O7 -180°; C8-C9-C10-C11 -38° | 2.5 |
| 5 | H17-N1-C2-C3 179°; N1-C2-C3-C4 -58°; C4-C5-C6-O7 0°; C8-C9-C10-C11 37° | 3.8 |